## Heats of reaction (computed, isolated molecules, 298.15 K, ±0.5 kcal/mol)

reaction,heat of reaction (kcal/mol)
NCNCS + ClCl ⇌ NC(Cl)NCS + Cl,-35.4
NCNCS + ClCl ⇌ NCNC(S)Cl + Cl,-31.2
C=CC[SiH2]CC=C + ClCl ⇌ C=CC[SiH2]C(Cl)C=C + Cl,-27.4
C=CC[SiH2]CC=C + Cl ⇌ C=CC[SiH2]CCCCl,-13.5
CSCC(=O)NO + ClCl ⇌ CSC(Cl)C(=O)NO + Cl,-25.2
CSCC(=O)NO + C ⇌ CC(=O)NO + CSC,3.2